Computed effects of one substituent (gas phase, 298.15 K, ±0.5 kcal/mol)

**Bond dissociation enthalpy**

substituent      molecule                 product                           bond dissociation enthalpy (kcal/mol)
isopropyl        CC1CN(C(C)C)CCO1         CC1[CH]N(C(C)C)CCO1 + [H]         92.0
tert-butyl       CC1CN(C(C)(C)C)CCO1      CC1[CH]N(C(C)(C)C)CCO1 + [H]      92.1
vinyl            C=CN1CCOC(C)C1           C=CN1[CH]C(C)OCC1 + [H]           92.2
carbamoyl        CC1CN(C(N)=O)CCO1        CC1[CH]N(C(N)=O)CCO1 + [H]        92.7
H                CC1CNCCO1                CC1[CH]NCCO1 + [H]                93.0
ethyl            CCN1CCOC(C)C1            CCN1[CH]C(C)OCC1 + [H]            93.1
methyl           CC1CN(C)CCO1             CC1[CH]N(C)CCO1 + [H]             93.2
dimethylamino    CC1CN(N(C)C)CCO1         CC1[CH]N(N(C)C)CCO1 + [H]         93.2
aminomethyl      CC1CN(CN)CCO1            CC1[CH]N(CN)CCO1 + [H]            93.2
acetyl           CC(=O)N1CCOC(C)C1        CC(=O)N1[CH]C(C)OCC1 + [H]        93.2
benzyl           CC1CN(Cc2ccccc2)CCO1     CC1[CH]N(Cc2ccccc2)CCO1 + [H]     93.3
cyclopropyl      CC1CN(C2CC2)CCO1         CC1[CH]N(C2CC2)CCO1 + [H]         93.6
methylthio       CSN1CCOC(C)C1            CSN1[CH]C(C)OCC1 + [H]            93.9
amino            CC1CN(N)CCO1             CC1[CH]N(N)CCO1 + [H]             93.9
phenyl           CC1CN(c2ccccc2)CCO1      CC1[CH]N(c2ccccc2)CCO1 + [H]      94.1
hydroxymethyl    CC1CN(CO)CCO1            CC1[CH]N(CO)CCO1 + [H]            94.2
methoxycarbonyl  COC(=O)N1CCOC(C)C1       COC(=O)N1[CH]C(C)OCC1 + [H]       94.4
nitro            CC1CN([N+](=O)[O-])CCO1  CC1[CH]N([N+](=O)[O-])CCO1 + [H]  94.5
ethynyl          C#CN1CCOC(C)C1           C#CN1[CH]C(C)OCC1 + [H]           94.6
formyl           CC1CN(C=O)CCO1           CC1[CH]N(C=O)CCO1 + [H]           94.7
carboxy          CC1CN(C(=O)O)CCO1        CC1[CH]N(C(=O)O)CCO1 + [H]        94.7
mercapto         CC1CN(S)CCO1             CC1[CH]N(S)CCO1 + [H]             94.9
methylsulfonyl   CC1CN(S(C)(=O)=O)CCO1    CC1[CH]N(S(C)(=O)=O)CCO1 + [H]    95.7
acetamido        CC(=O)NN1CCOC(C)C1       CC(=O)NN1[CH]C(C)OCC1 + [H]       95.9
cyano            CC1CN(C#N)CCO1           CC1[CH]N(C#N)CCO1 + [H]           96.0
methoxy          CON1CCOC(C)C1            CON1[CH]C(C)OCC1 + [H]            96.3
hydroxy          CC1CN(O)CCO1             CC1[CH]N(O)CCO1 + [H]             96.5
trifluoromethyl  CC1CN(C(F)(F)F)CCO1      CC1[CH]N(C(F)(F)F)CCO1 + [H]      96.5
acetoxy          CC(=O)ON1CCOC(C)C1       CC(=O)ON1[CH]C(C)OCC1 + [H]       96.5
chloro           CC1CN(Cl)CCO1            CC1[CH]N(Cl)CCO1 + [H]            96.5
fluoro           CC1CN(F)CCO1             CC1[CH]N(F)CCO1 + [H]             97.4

substituent                molecule                   product                            bond dissociation enthalpy (kcal/mol)
propynyl                   CC#CC1=CC1N                CC#CC1=[C]C1N + [H]                101.0
cyclobutyl                 NC1C=C1C1CCC1              NC1[C]=C1C1CCC1 + [H]              101.5
methoxymethyl              COCC1=CC1N                 COCC1=[C]C1N + [H]                 102.0
H                          NC1C=C1                    NC1[C]=C1 + [H]                    102.2
4-(trifluoromethyl)phenyl  NC1C=C1c1ccc(C(F)(F)F)cc1  NC1[C]=C1c1ccc(C(F)(F)F)cc1 + [H]  102.9
methylsulfonyl             CS(=O)(=O)C1=CC1N          CS(=O)(=O)C1=[C]C1N + [H]          103.5
2-thienyl                  NC1C=C1c1cccs1             NC1[C]=C1c1cccs1 + [H]             104.0

**Deprotonation enthalpy**

substituent      molecule                                product                                     deprotonation enthalpy (kcal/mol)
nitro            CN(C)c1cccc(S(=O)(=O)NC[N+](=O)[O-])c1  CN(C)c1cccc(S(=O)(=O)N[CH-][N+](=O)[O-])c1  338.0
formyl           CN(C)c1cccc(S(=O)(=O)NCC=O)c1           CN(C)c1cccc(S(=O)(=O)N[CH-]C=O)c1           339.1
acetyl           CC(=O)CNS(=O)(=O)c1cccc(N(C)C)c1        CC(=O)[CH-]NS(=O)(=O)c1cccc(N(C)C)c1        343.2
carboxy          CN(C)c1cccc(S(=O)(=O)NCC(=O)O)c1        CN(C)c1cccc(S(=O)(=O)N[CH-]C(=O)O)c1        348.9
methoxycarbonyl  COC(=O)CNS(=O)(=O)c1cccc(N(C)C)c1       COC(=O)[CH-]NS(=O)(=O)c1cccc(N(C)C)c1       351.3
cyano            CN(C)c1cccc(S(=O)(=O)NCC#N)c1           CN(C)c1cccc(S(=O)(=O)N[CH-]C#N)c1           351.6
methylsulfonyl   CN(C)c1cccc(S(=O)(=O)NCS(C)(=O)=O)c1    CN(C)c1cccc(S(=O)(=O)N[CH-]S(C)(=O)=O)c1    351.8
carbamoyl        CN(C)c1cccc(S(=O)(=O)NCC(N)=O)c1        CN(C)c1cccc(S(=O)(=O)N[CH-]C(N)=O)c1        356.1